Distorted molecules: calculated positions (Å) and forces (kcal/mol/Å, ±0.2); atoms in the order of the SMILES, hydrogens last

**F[C@H](c1ccccc1)[C@H]1CO1**

Energy above the relaxed shape: 22.3 kcal/mol

{"atoms": ["F", "C", "C", "C", "C", "C", "C", "C", "C", "C", "O", "H", "H", "H", "H", "H", "H", "H", "H", "H"],
 "positions": [[-0.351, 2.273, 1.266], [0.332, 1.52, 0.383], [-0.567, 0.306, -0.004], [-1.451, -0.292, 0.856], [-2.114, -1.469, 0.476], [-2.084, -1.871, -0.819], [-1.158, -1.36, -1.611], [-0.35, -0.202, -1.308], [1.567, 1.026, 1.04], [2.801, 0.781, 0.259], [2.635, 1.96, 1.115], [0.619, 2.075, -0.45], [-1.537, 0.137, 1.806], [-2.808, -1.948, 1.155], [-2.486, -2.781, -1.082], [-0.941, -1.758, -2.632], [0.315, 0.134, -1.999], [1.449, 0.497, 2.004], [3.561, 0.111, 0.602], [2.747, 0.967, -0.822]],
 "forces": [[-13.0, 27.8, 19.9], [-26.2, -72.7, 20.8], [50.5, 35.2, -52.9], [1.4, -26.3, -12.6], [-28.3, 40.0, 41.3], [8.8, -24.3, 31.8], [89.7, 66.8, -98.4], [-91.0, -69.0, 74.0], [27.4, -14.3, 25.5], [-24.3, 25.9, 3.2], [6.7, -6.7, -20.8], [4.2, 26.3, -35.5], [-7.7, 6.7, 31.2], [4.3, 1.0, 3.7], [-32.4, -38.4, -14.7], [-13.5, 1.1, 21.5], [41.5, 26.2, -36.8], [-5.4, 2.2, -16.7], [2.6, -8.7, 3.1], [4.6, 1.1, 12.2]]}

**COC(=O)[C@H](O)C(=O)COc1ccccc1**

Energy above the relaxed shape: 16.3 kcal/mol

{"atoms": ["C", "O", "C", "O", "C", "O", "C", "O", "C", "O", "C", "C", "C", "C", "C", "C", "H", "H", "H", "H", "H", "H", "H", "H", "H", "H", "H", "H"],
 "positions": [[2.652, -1.165, -1.441], [2.596, -0.438, -0.194], [1.833, -1.004, 0.76], [1.238, -2.049, 0.608], [1.858, -0.159, 2.029], [2.87, -0.643, 2.864], [0.459, -0.323, 2.709], [0.422, -0.713, 3.794], [-0.73, -0.017, 1.889], [-0.298, 0.711, 0.747], [-1.19, 0.782, -0.348], [-0.613, 1.293, -1.532], [-1.372, 1.381, -2.636], [-2.713, 1.008, -2.588], [-3.266, 0.545, -1.411], [-2.49, 0.434, -0.297], [3.291, -0.606, -2.051], [3.081, -2.174, -1.265], [1.628, -1.253, -1.851], [2.008, 0.838, 1.789], [2.321, -0.981, 3.71], [-1.465, 0.554, 2.452], [-1.165, -0.977, 1.574], [0.459, 1.565, -1.489], [-0.944, 1.806, -3.545], [-3.351, 1.132, -3.522], [-4.29, 0.273, -1.385], [-2.93, 0.066, 0.631]],
 "forces": [[-25.1, -30.8, 28.5], [-3.9, -5.5, 2.2], [2.9, -1.9, -18.6], [5.2, 12.9, 8.0], [-20.5, -52.2, 4.6], [-45.6, -21.3, 63.6], [44.4, 35.7, -99.1], [-10.5, -40.4, 111.6], [-20.3, 4.9, -26.5], [-19.1, -0.3, -19.2], [65.0, 15.1, 13.1], [39.8, -9.3, 52.1], [-14.0, 13.9, -37.9], [-28.6, 7.6, -41.6], [-4.6, 6.7, -35.2], [-20.1, -19.5, 47.2], [17.7, 18.8, -21.7], [-9.2, 14.2, -3.0], [14.9, 0.0, 2.7], [8.1, 45.1, -12.4], [40.6, 21.8, -55.6], [-1.5, -1.0, 4.7], [0.7, 2.8, 4.0], [-19.1, -3.1, -3.5], [-4.4, -5.8, 4.1], [20.7, -6.3, 32.9], [-16.6, -4.4, 1.8], [2.9, 2.5, -6.8]]}

**CC(=O)CC[C@H](C=O)c1ccc(C#N)cc1**

Energy above the relaxed shape: 8.9 kcal/mol

{"atoms": ["C", "C", "O", "C", "C", "C", "C", "O", "C", "C", "C", "C", "C", "N", "C", "C", "H", "H", "H", "H", "H", "H", "H", "H", "H", "H", "H", "H", "H"],
 "positions": [[-3.487, -1.86, 2.442], [-2.21, -1.52, 1.719], [-1.137, -1.519, 2.287], [-2.34, -1.189, 0.248], [-1.022, -0.827, -0.419], [-0.441, 0.501, 0.068], [-1.25, 1.697, -0.382], [-2.187, 1.645, -1.142], [0.986, 0.686, -0.39], [1.265, 1.017, -1.718], [2.575, 1.154, -2.154], [3.625, 0.96, -1.255], [4.981, 1.105, -1.698], [6.077, 1.224, -2.054], [3.276, 0.642, 0.005], [2.044, 0.494, 0.498], [-3.277, -2.081, 3.483], [-4.187, -1.027, 2.371], [-3.963, -2.719, 1.969], [-2.782, -2.063, -0.238], [-3.076, -0.391, 0.131], [-1.168, -0.771, -1.498], [-0.292, -1.609, -0.22], [-0.437, 0.515, 1.162], [-0.911, 2.667, 0.024], [0.453, 1.167, -2.417], [2.79, 1.413, -3.18], [4.177, 0.475, 0.762], [1.833, 0.228, 1.525]],
 "forces": [[-0.2, -0.1, -0.2], [0.7, 0.1, 0.1], [-0.6, 0.0, -0.3], [0.3, 0.0, 0.4], [-0.7, 0.7, -0.3], [-1.2, 0.4, -0.6], [-0.3, -0.8, 0.0], [-0.1, 0.0, -0.1], [-9.6, -0.5, 1.2], [-0.4, 0.0, 0.0], [0.0, 2.6, -10.1], [-10.0, 12.4, -51.8], [0.2, -1.3, 5.3], [-1.7, -0.1, -0.2], [122.3, -21.4, 98.1], [-58.4, -0.8, -2.3], [0.0, 0.0, 0.1], [0.2, 0.0, 0.0], [0.0, 0.1, 0.0], [-0.1, -0.2, -0.2], [0.0, 0.1, -0.1], [0.1, -0.1, 0.3], [0.4, -0.5, 0.1], [0.0, 0.1, -0.1], [0.1, 0.3, 0.1], [0.1, 0.0, 0.1], [-1.1, 0.2, -1.1], [-44.7, 8.3, -37.6], [4.7, 0.3, -0.9]]}

**CC(=O)O[C@H]1C=CCC[C@@H]1[S@](C)=O**

Energy above the relaxed shape: 13.3 kcal/mol

{"atoms": ["C", "C", "O", "O", "C", "C", "C", "C", "C", "C", "S", "C", "O", "H", "H", "H", "H", "H", "H", "H", "H", "H", "H", "H", "H", "H", "H"],
 "positions": [[-2.438, 0.446, 2.845], [-1.102, 0.088, 2.273], [-0.038, 0.369, 2.659], [-1.309, -0.493, 1.003], [-0.089, -0.749, 0.284], [-0.402, -1.928, -0.636], [-0.449, -1.854, -1.958], [-0.169, -0.551, -2.706], [-0.367, 0.646, -1.761], [0.399, 0.457, -0.46], [2.18, 0.293, -0.782], [2.723, 1.018, 0.768], [2.531, 1.318, -1.786], [-3.131, -0.393, 2.739], [-2.851, 1.282, 2.424], [-2.275, 0.636, 3.883], [0.656, -1.073, 1.004], [-0.608, -2.85, -0.153], [-0.63, -2.744, -2.563], [-0.88, -0.457, -3.532], [0.786, -0.563, -3.115], [-1.392, 0.821, -1.581], [0.076, 1.545, -2.256], [0.252, 1.34, 0.166], [3.815, 0.902, 0.819], [2.266, 0.436, 1.612], [2.392, 1.987, 0.809]],
 "forces": [[20.5, -63.7, 33.5], [-67.9, -5.4, -76.8], [56.7, 9.6, 33.3], [9.1, 11.6, 30.0], [-7.7, -36.7, -9.2], [3.5, 20.1, 10.2], [10.4, 14.5, -24.1], [-59.1, -8.6, 30.7], [55.8, 10.4, -30.8], [-19.7, 13.9, 1.9], [6.0, 5.1, 6.8], [11.3, -81.6, 23.7], [1.0, 3.6, -13.9], [3.3, 5.0, -1.5], [-18.3, 47.4, -31.8], [-1.6, 3.4, 16.3], [2.8, -1.7, 4.1], [-2.7, -14.7, 10.3], [-0.8, 4.3, 6.4], [3.1, -1.4, 0.4], [42.3, 0.5, -16.9], [-26.0, 2.7, 8.9], [-12.1, -12.7, 7.6], [4.0, 0.5, 0.2], [-9.4, 6.2, -2.7], [9.5, 11.7, -15.6], [-13.7, 56.1, -1.0]]}

**C#C[C@H](O)[C@@H](C)O**

Energy above the relaxed shape: 25.1 kcal/mol

{"atoms": ["C", "C", "C", "O", "C", "C", "O", "H", "H", "H", "H", "H", "H", "H", "H"],
 "positions": [[1.373, 0.842, -1.921], [0.745, 0.006, -1.396], [-0.051, -0.955, -0.483], [-1.164, -1.563, -1.199], [-0.523, -0.164, 0.624], [0.481, 0.339, 1.546], [-1.561, 0.771, 0.229], [1.957, 1.534, -2.557], [0.643, -1.849, -0.13], [-1.712, -0.804, -1.346], [-1.216, -0.88, 1.336], [1.095, -0.42, 2.002], [1.051, 1.108, 1.029], [-0.072, 0.788, 2.447], [-1.06, 1.488, -0.16]],
 "forces": [[68.5, 86.6, -71.7], [-64.5, -96.3, 67.8], [42.4, -48.8, -67.8], [41.5, 4.7, 17.2], [-118.8, -56.0, 91.2], [-7.0, 54.0, 47.7], [34.8, -5.4, -1.6], [-19.0, -20.6, 23.3], [-32.5, 45.8, -17.2], [-20.1, 10.7, -5.6], [38.3, 25.3, -44.5], [9.3, -8.9, -8.7], [11.6, 2.3, 9.4], [19.6, -6.1, -32.6], [-4.1, 12.8, -6.9]]}

**O=C(Cc1cccs1)O/N=C\B(O)O**

Energy above the relaxed shape: 46.7 kcal/mol

{"atoms": ["O", "C", "C", "C", "C", "C", "C", "S", "O", "N", "C", "B", "O", "O", "H", "H", "H", "H", "H", "H", "H", "H"],
 "positions": [[1.515, 2.593, 1.473], [1.377, 1.633, 1.032], [2.196, 0.867, 0.025], [1.512, 0.12, -1.036], [1.311, -1.208, -1.171], [0.511, -1.482, -2.302], [0.077, -0.412, -3.05], [0.713, 0.959, -2.328], [0.254, 0.781, 1.205], [-0.575, 1.47, 2.239], [-1.806, 0.761, 2.295], [-2.254, -0.43, 1.441], [-1.666, -1.029, 0.368], [-3.499, -0.897, 1.821], [2.877, 1.643, -0.403], [2.761, 0.18, 0.623], [1.691, -1.909, -0.502], [0.288, -2.489, -2.531], [-0.483, -0.429, -3.947], [-2.356, 1.211, 3.082], [-0.753, -0.538, 0.265], [-3.793, -1.544, 1.186]],
 "forces": [[55.4, 319.8, 152.2], [-69.2, -331.1, -173.8], [39.3, 36.2, -7.3], [-18.3, 20.6, -18.0], [-16.9, 22.4, -26.0], [-6.3, -18.4, -8.8], [25.2, -29.2, 34.5], [8.5, 39.6, 10.3], [-24.1, 38.1, 47.5], [-99.4, -94.5, -21.8], [139.8, 78.1, -1.1], [-39.9, -32.7, -12.9], [63.8, 48.9, 10.5], [14.4, 11.5, -0.1], [-4.6, -18.0, 6.7], [14.7, -9.6, 3.9], [10.9, -26.8, 19.9], [-8.9, -18.2, -9.9], [-8.5, 3.5, -11.6], [-18.8, 3.4, 10.8], [-52.5, -34.2, -1.4], [-4.6, -9.5, -3.6]]}

**C=CC[C@H](C#N)CCC#N**

Energy above the relaxed shape: 44.9 kcal/mol

{"atoms": ["C", "C", "C", "C", "C", "N", "C", "C", "C", "N", "H", "H", "H", "H", "H", "H", "H", "H", "H", "H"],
 "positions": [[1.409, -2.604, -0.123], [1.64, -1.318, -0.096], [1.081, -0.328, -1.132], [0.272, 0.673, -0.373], [1.069, 1.54, 0.564], [1.574, 2.088, 1.331], [-1.027, -0.005, 0.277], [-1.857, 1.06, 0.944], [-2.494, 1.97, -0.132], [-2.908, 2.614, -1.036], [0.86, -3.059, -0.867], [1.939, -3.362, 0.626], [2.325, -0.933, 0.754], [0.523, -0.879, -1.815], [1.918, 0.139, -1.616], [-0.153, 1.407, -1.168], [-0.633, -0.465, 1.114], [-1.535, -0.534, -0.387], [-2.761, 0.67, 1.423], [-1.393, 1.747, 1.668]],
 "forces": [[52.0, -57.2, 64.7], [35.4, 40.9, 20.4], [48.5, -16.2, 68.5], [-56.1, 52.9, -40.2], [-169.3, -191.0, -227.2], [148.3, 162.6, 217.7], [91.4, 118.2, 60.0], [-62.4, 50.5, -35.0], [-0.2, 17.9, -28.2], [21.1, -35.7, 51.1], [-28.5, -19.7, -34.3], [-30.8, 43.7, -35.8], [-28.6, -6.8, -36.8], [-26.9, -15.2, -29.3], [6.9, 7.0, -9.4], [15.0, -20.6, 29.5], [12.9, -51.6, 29.5], [-45.4, -57.6, -62.2], [8.5, -8.3, 4.8], [8.2, -13.8, -7.8]]}

**CC(=O)/C=C\N**

Energy above the relaxed shape: 5.3 kcal/mol

{"atoms": ["C", "C", "O", "C", "C", "N", "H", "H", "H", "H", "H", "H", "H"],
 "positions": [[-0.098, -2.174, 0.346], [0.301, -0.696, 0.256], [1.337, -0.353, 0.724], [-0.664, 0.21, -0.384], [-0.371, 1.549, -0.501], [0.718, 2.149, -0.043], [-1.066, -2.223, 0.888], [-0.281, -2.547, -0.662], [0.626, -2.698, 0.932], [-1.611, -0.141, -0.696], [-1.104, 2.195, -0.975], [1.408, 1.609, 0.364], [0.875, 3.142, -0.19]],
 "forces": [[-31.6, 26.8, 1.9], [-76.8, -35.5, -26.7], [68.9, 31.1, 26.6], [34.3, 17.5, 12.0], [-30.4, -22.8, -5.3], [-11.4, 54.7, -18.2], [9.7, -0.6, -8.1], [5.5, -7.2, 3.7], [12.2, -10.7, -1.9], [-14.4, -7.3, -8.7], [2.3, 0.1, 1.2], [35.7, -28.7, 22.4], [-4.2, -17.3, 1.1]]}